## Enthalpies of isomers of C11H8N2, calculated (isolated molecules, 298.15 K, machine-learned potential, ±0.6 kcal/mol)

| isomer | relative enthalpy (kcal/mol) |
| --- | --- |
| C=Cc1c[nH]c2cc(C#N)ccc12 | 15.1 |
| C#Cc1ccc2ccc(N)cc2n1 | 35.4 |
| C#Cc1c[nH]c(-c2ccccc2)n1 | 38.7 |
| N#CC/C=C/c1ccc(C#N)cc1 | 24.3 |
| N#Cc1ccc(-c2ccc[nH]2)cc1 | 9.3 |
| Cc1ccc2ccc(C#N)cc2n1 | 0.0 |
| Cc1ccc2ccc(C#N)nc2c1 | 3.5 |
| C#Cc1nc2ccc(C=C)cc2[nH]1 | 47.2 |